Geometry, calculated (isolated molecules, Å, at the energy minimum)

**C[C@@H]1CC[C@H](N)[C@@H](C(N)=O)CC1, C9H18N2O**

30
C[C@@H]1CC[C@H](N)[C@@H](C(N)=O)CC1
N -1.197 0.519 3.424
H 0.492 -1.347 -2.227
C 1.020 -0.523 -1.733
H 2.132 -1.907 -0.556
C 0.441 -1.391 0.652
C -1.305 0.253 -1.001
H -2.360 2.245 0.490
C -1.401 0.433 0.515
H 2.169 -0.271 0.059
H 2.744 0.711 -2.155
H -0.744 2.371 0.562
C -0.681 -0.526 2.728
C -0.224 -0.182 1.305
H 1.897 0.158 -3.601
H -0.147 1.016 -2.642
H -1.531 -0.784 -1.258
H -2.110 0.852 -1.436
H 2.918 -0.959 -2.692
C 1.508 -1.028 -0.379
H -0.312 -2.052 0.216
H 0.535 0.603 1.408
C 2.212 -0.134 -2.599
H 0.500 1.466 -1.086
H -1.451 1.354 2.915
H -2.320 -0.062 0.841
O -0.570 -1.641 3.205
H -1.618 0.310 4.311
C 0.033 0.639 -1.633
H 0.906 -1.968 1.449
N -1.534 1.843 0.917

Rotational constants (GHz): 1.560, 0.613, 0.488

**C[C@H]1CC[C@H](N)[C@]2(C=O)C[C@H](/C=N\O)[C@@]2(O)[C@H]1C#N, C13H19N3O3**

38
C[C@H]1CC[C@H](N)[C@]2(C=O)C[C@H](/C=N\O)[C@@]2(O)[C@H]1C#N
C 2.237 2.413 0.442
O 2.064 2.011 2.604
H -1.556 -3.003 -0.113
H 0.838 2.151 -1.899
H -0.440 -3.788 1.816
C -0.645 0.112 2.206
C -0.601 0.814 -0.881
H -1.612 -2.138 -2.221
H -2.064 -1.381 0.240
H 0.486 -2.673 2.821
H 1.289 -0.497 1.830
H -1.245 -2.423 2.592
C -0.886 -1.631 -1.583
C 0.578 0.451 0.084
H 0.225 2.346 1.106
H 1.449 -0.102 -1.584
H -0.509 3.070 -1.185
C -0.043 -1.891 0.865
H -1.800 0.099 -2.479
O 1.647 -0.130 -0.628
H 0.157 0.819 -3.559
C 0.342 -0.457 1.286
H 0.842 -2.286 0.364
N 0.260 -0.029 -3.016
C -1.216 -1.965 -0.121
N 2.875 2.457 1.546
H -1.859 1.932 0.584
C -0.837 -0.154 -2.035
C -0.327 -2.742 2.098
H 2.820 2.718 -0.418
C -1.915 1.170 -0.209
H 0.088 -2.074 -1.806
C 0.826 1.972 0.278
C 0.124 2.191 -1.079
N -1.444 0.554 2.917
O -2.986 0.733 -0.557
H 0.212 -0.798 -3.673
H 2.628 2.149 3.367

Rotational constants (GHz): 0.499, 0.386, 0.315

**C[C@H]1CC[C@H](N)[C@]2(C=O)C[C@@H](/C=N\O)[C@@]2(O)[C@@H]1C#N, C13H19N3O3**

38
C[C@H]1CC[C@H](N)[C@]2(C=O)C[C@@H](/C=N\O)[C@@]2(O)[C@@H]1C#N
H -0.891 -2.769 1.090
C -0.736 0.182 0.202
H 1.071 -1.298 1.735
H 1.313 3.809 0.526
C 0.004 -1.131 -0.206
H -1.245 -2.478 -2.298
C 1.743 0.936 -1.361
C -1.152 -0.551 2.679
C 1.212 -1.436 0.648
H 0.179 0.570 -2.766
C -1.566 -0.616 1.245
H -2.697 -2.779 3.875
C 0.320 -1.279 -1.688
H 0.188 2.408 -1.232
H 1.645 -0.338 -3.077
H -1.941 -2.203 -0.224
H 2.401 1.522 -2.006
C -0.683 2.373 1.274
N -1.561 -1.332 3.602
O -1.587 0.641 -0.820
H -0.759 -1.417 -3.424
O -2.446 -2.292 3.087
C 0.927 1.964 -0.563
C 0.968 -0.012 -2.285
H 2.411 0.384 -0.697
H -0.493 0.228 3.042
H -1.690 -0.068 -1.482
C -1.168 -1.912 0.482
N -0.931 -1.525 -2.432
N -1.340 3.165 1.801
H -2.625 -0.371 1.175
C 1.856 3.058 -0.046
H 2.629 2.633 0.597
C 0.147 1.354 0.620
O 2.255 -1.881 0.232
H 1.020 -2.110 -1.794
H 0.871 1.013 1.368
H 2.352 3.559 -0.876

Rotational constants (GHz): 0.486, 0.370, 0.281

**C[C@H]1CC[C@H](N)[C@@]2(C=O)C[C@H](/C=N\O)[C@@]2(O)[C@@H]1C#N, C13H19N3O3**

38
C[C@H]1CC[C@H](N)[C@@]2(C=O)C[C@H](/C=N\O)[C@@]2(O)[C@@H]1C#N
C 0.804 1.046 -0.234
H -3.134 -1.679 2.408
C 2.187 0.416 -0.482
N -0.411 -3.680 -0.443
O 1.262 2.517 -2.089
H -2.460 0.541 2.519
H 2.290 0.303 -3.165
C -0.938 1.667 1.534
H -2.288 -0.553 0.338
C 1.648 -0.484 -2.791
C -0.269 -1.224 0.477
H -0.544 2.512 -1.222
O 0.224 -2.133 -3.122
H 2.109 2.938 1.036
C 0.144 -0.296 -0.689
H 0.654 3.639 0.851
C 1.524 -0.702 -1.312
H -1.529 -2.345 2.697
H 1.032 0.941 1.881
N 1.074 -1.165 -3.703
C -1.609 -0.829 1.147
C -1.469 0.357 2.100
C -2.213 -1.998 1.921
C 0.478 2.106 -1.268
H 2.901 1.041 -1.015
C -0.344 -2.599 -0.037
H 1.820 -1.728 -1.088
H -2.445 -2.841 1.275
H 2.632 0.046 0.440
O -0.926 -0.106 -1.575
H -0.077 -2.639 -3.881
H -0.834 0.057 2.942
H -0.924 -0.855 -2.189
N 1.153 2.927 1.371
H -1.051 2.439 2.296
H 0.526 -1.223 1.231
H -1.541 1.974 0.675
C 0.542 1.611 1.169

Rotational constants (GHz): 0.469, 0.437, 0.263